**Computed electron affinities of radicals (isolated molecules, 298.15 K, ±0.5 kcal/mol)**

radical           anion              electron affinity (kcal/mol)
CCCC([O])(C#N)OC  CCCC([O-])(C#N)OC  78.8